Isomers of C13H16S (calculated, isolated molecules, 298.15 K, from a machine-learned potential, ±1 kJ/mol)

| isomer | ΔH relative to the lowest isomer listed (kJ/mol) |
| --- | --- |
| c1ccc2c(c1)CC[C@@H]1CCS[C@@H]1C2 | 7.1 |
| c1ccc2c(c1)CC[C@@H]1CCS[C@H]1C2 | 0.0 |